**Vibrations of C[S@](=O)CC(=O)NCCC(=O)O, C6H11NO4S (calculated, gas phase, harmonic)**

Frequencies (harmonic, cm-1): 33, 49, 68, 86, 101, 131, 149, 190, 236, 276, 301, 328, 368, 393, 442, 483, 554, 571, 606, 651, 685, 698, 714, 764, 814, 860, 891, 945, 958, 991, 998, 1066, 1078, 1119, 1171, 1194, 1242, 1250, 1292, 1311, 1348, 1355, 1386, 1418, 1440, 1448, 1466, 1474, 1486, 1589, 1743, 1816, 3053, 3063, 3076, 3091, 3136, 3149, 3151, 3158, 3170, 3497, 3769
Zero-point energy: 475 kJ/mol
Entropy at 298.15 K (vibrations below 60 cm^-1 counted as 60): 481.4 J/(mol K)
Rotational constants (GHz): 1.070, 0.706, 0.555